Calculated positions (Å), relaxed positions (Å), forces (kcal/mol/Å, ±0.2) and work on the way back, half of force times distance (kcal/mol), a distorted molecule. Atoms in the order of the SMILES, hydrogens last

## COC(=O)/C=C\C=C\OC(F)(F)F

20
positions, relaxed positions, forces, work
C 2.266 3.777 -0.594 2.257 3.761 -0.616 -7.9 0.1 -7.4 0.1
O 1.745 2.682 -1.362 1.746 2.673 -1.392 12.9 6.8 1.7 0.0
C 1.145 1.738 -0.622 1.100 1.736 -0.674 -17.4 -19.8 -88.3 2.7
O 0.943 1.807 0.527 0.963 1.803 0.525 -1.7 8.5 80.6 -0.1
C 0.637 0.658 -1.526 0.615 0.664 -1.563 12.8 -0.5 -29.2 0.4
C -0.029 -0.447 -1.124 -0.069 -0.418 -1.151 0.2 22.1 -25.8 0.7
C -0.442 -0.708 0.195 -0.456 -0.742 0.205 -43.3 -73.2 21.4 1.7
C -1.190 -1.853 0.442 -1.137 -1.864 0.440 48.9 46.5 -43.3 1.1
O -1.479 -2.164 1.705 -1.511 -2.182 1.728 -33.8 -39.1 50.6 1.5
C -2.182 -3.363 1.904 -2.199 -3.334 1.869 -10.2 34.3 -44.2 1.4
F -2.491 -3.512 3.155 -2.479 -3.486 3.146 8.6 3.7 4.5 0.1
F -1.492 -4.378 1.441 -1.499 -4.390 1.452 13.7 -13.9 7.9 0.1
F -3.323 -3.362 1.171 -3.338 -3.325 1.177 7.3 6.2 12.5 0.1
H 2.965 3.421 0.142 2.967 3.398 0.122 4.9 -2.6 6.4 0.0
H 1.454 4.304 -0.112 1.447 4.276 -0.107 -2.8 1.2 4.6 0.0
H 2.751 4.436 -1.296 2.745 4.419 -1.326 2.9 0.4 -4.2 0.1
H 0.826 0.776 -2.623 0.841 0.787 -2.611 -0.5 0.2 28.5 0.2
H -0.367 -1.131 -1.906 -0.366 -1.131 -1.911 3.6 2.2 5.8 0.0
H -0.179 -0.096 1.015 -0.193 -0.075 1.012 5.6 14.0 11.8 0.1
H -1.421 -2.565 -0.348 -1.429 -2.569 -0.326 -3.9 2.9 6.1 0.1

Sum of the work: 9.9 kcal/mol. Energy above the relaxed shape: 10.1 kcal/mol